Vibrations, computed (gas phase, harmonic)

CO[C@@H]1CC[C@@H](C2CC2)C1=O, C9H14O2

Harmonic vibrations (cm^-1): 25, 62, 112, 129, 160, 188, 245, 263, 285, 353, 386, 421, 487, 560, 576, 723, 748, 782, 832, 867, 894, 928, 945, 963, 993, 1006, 1043, 1053, 1073, 1117, 1130, 1136, 1168, 1176, 1187, 1200, 1204, 1226, 1232, 1256, 1277, 1297, 1316, 1321, 1344, 1388, 1433, 1476, 1479, 1496, 1500, 1510, 1520, 1527, 1800, 2942, 3006, 3007, 3040, 3056, 3101, 3114, 3127, 3143, 3148, 3150, 3155, 3231, 3246
Zero-point energy: 570 kJ/mol
Entropy at 298.15 K (vibrations below 60 cm^-1 counted as 60): 433.4 J/(mol K)
Rotational constants (GHz): 2.338, 0.678, 0.552

CO[C@@H]1CC[C@H](C2CC2)C1=O, C9H14O2

Harmonic vibrations (cm^-1): 30, 77, 106, 141, 162, 186, 244, 263, 319, 345, 412, 478, 515, 555, 640, 673, 785, 802, 836, 850, 871, 914, 928, 968, 977, 1021, 1047, 1052, 1064, 1077, 1133, 1135, 1148, 1184, 1192, 1200, 1202, 1212, 1239, 1247, 1287, 1310, 1319, 1346, 1362, 1375, 1410, 1474, 1481, 1483, 1499, 1507, 1520, 1524, 1793, 3013, 3014, 3042, 3056, 3076, 3087, 3120, 3129, 3145, 3147, 3149, 3175, 3229, 3242
Zero-point energy: 571 kJ/mol
Entropy at 298.15 K (vibrations below 60 cm^-1 counted as 60): 428.1 J/(mol K)
Rotational constants (GHz): 1.630, 0.875, 0.805

N#C[C@@H](O)C(=O)Cc1ccc([N+](=O)[O-])cc1, C10H8N2O4

Harmonic vibrations (cm^-1): 23, 40, 44, 62, 69, 115, 134, 215, 238, 272, 306, 345, 357, 400, 419, 430, 457, 505, 528, 542, 583, 640, 655, 670, 712, 770, 792, 855, 857, 872, 891, 936, 976, 990, 1002, 1036, 1107, 1128, 1134, 1176, 1200, 1203, 1225, 1280, 1321, 1338, 1345, 1357, 1386, 1429, 1450, 1471, 1536, 1590, 1650, 1656, 1784, 2289, 3027, 3060, 3128, 3184, 3194, 3236, 3236, 3692
Zero-point energy: 452 kJ/mol
Entropy at 298.15 K (vibrations below 60 cm^-1 counted as 60): 507.4 J/(mol K)
Rotational constants (GHz): 1.087, 0.268, 0.246